## Computed reaction enthalpies from bond strengths (isolated molecules, 298.15 K, bond dissociation enthalpies in kcal/mol, machine-learned potential, ±0.6 kcal/mol)

COC(=O)C=C=CC[SiH3] + ClCl -> O=C(C=C=CC[SiH3])OCCl + Cl: ΔH -27.0 kcal/mol
  broken: C-H in COC(=O)C=C=CC[SiH3] 99.1, Cl-Cl in ClCl 57.8
  formed: C-Cl in O=C(C=C=CC[SiH3])OCCl 80.9, H-Cl in Cl 103.0

COC(=O)c1cocc1C(F)(F)F + ClCl -> O=C(OCCl)c1cocc1C(F)(F)F + Cl: ΔH -27.6 kcal/mol
  broken: C-H in COC(=O)c1cocc1C(F)(F)F 99.6, Cl-Cl in ClCl 57.8
  formed: C-Cl in O=C(OCCl)c1cocc1C(F)(F)F 82.0, H-Cl in Cl 103.0